**Geometry and vibrations, computed (gas phase, Å, at the energy minimum)**

CC(C)(C)[C@H]1C[C@@H]1/C=C\CC(=O)O, C11H18O2:

Vibrational wavenumbers, cm⁻¹: 27, 33, 52, 67, 94, 139, 203, 208, 238, 270, 285, 302, 316, 343, 372, 392, 424, 460, 482, 517, 568, 594, 629, 701, 743, 768, 844, 872, 907, 914, 944, 949, 950, 954, 964, 984, 1008, 1022, 1041, 1058, 1067, 1108, 1130, 1147, 1195, 1233, 1237, 1252, 1260, 1279, 1308, 1310, 1334, 1385, 1399, 1401, 1409, 1431, 1458, 1487, 1490, 1492, 1494, 1505, 1512, 1518, 1528, 1698, 1808, 3020, 3023, 3033, 3082, 3094, 3099, 3101, 3106, 3111, 3115, 3122, 3138, 3141, 3142, 3190, 3196, 3231, 3769
Zero-point energy: 7.391 eV
Entropy at 298.15 K (vibrations below 60 cm^-1 counted as 60): 500.6 J/(mol K)
Rotational constants (GHz): 1.255, 0.479, 0.401

31
CC(C)(C)[C@H]1C[C@@H]1/C=C\CC(=O)O
C 1.4335 -0.6330 -2.8904
C 0.4527 -0.2869 -1.7702
C -0.5794 -1.4050 -1.6241
C -0.2737 1.0087 -2.1224
C 1.2380 -0.1933 -0.4723
C 1.9857 1.0256 -0.0366
C 0.7480 0.5920 0.7227
C 0.8883 -0.0067 2.0571
C -0.0073 0.0647 3.0476
C -1.3186 0.8081 2.9448
C -2.3155 -0.0037 2.1622
O -2.6074 0.1697 1.0065
O -2.8408 -1.0024 2.8997
H 0.9084 -0.7487 -3.8396
H 2.1816 0.1523 -3.0064
H 1.9539 -1.5678 -2.6758
H -1.1272 -1.5439 -2.5576
H -1.2964 -1.1644 -0.8386
H -0.0940 -2.3502 -1.3739
H -0.7884 0.8839 -3.0756
H -1.0257 1.2636 -1.3759
H 0.4164 1.8461 -2.2306
H 1.7187 -1.1308 -0.2103
H 1.9010 1.9248 -0.6283
H 2.9402 0.8901 0.4513
H -0.1393 1.1842 0.5552
H 1.7982 -0.5726 2.2307
H 0.1877 -0.4579 3.9735
H -1.7197 0.9941 3.9387
H -1.1960 1.7570 2.4290
H -3.4232 -1.4976 2.3098

N#C[C@@H]1CC[C@H]([N+](=O)[O-])CC1, C7H10N2O2:

Vibrational wavenumbers, cm⁻¹: 16, 64, 143, 155, 204, 255, 295, 310, 374, 433, 444, 533, 581, 655, 726, 753, 810, 821, 850, 933, 939, 950, 965, 1042, 1058, 1100, 1112, 1140, 1170, 1219, 1254, 1299, 1319, 1325, 1347, 1362, 1376, 1393, 1393, 1401, 1419, 1490, 1499, 1501, 1514, 1613, 2290, 3045, 3047, 3058, 3059, 3074, 3097, 3106, 3107, 3113, 3121
Zero-point energy: 4.691 eV
Entropy at 298.15 K (vibrations below 60 cm^-1 counted as 60): 411.4 J/(mol K)
Rotational constants (GHz): 2.123, 0.713, 0.679

21
N#C[C@@H]1CC[C@H]([N+](=O)[O-])CC1
N -2.4971 -1.5858 -1.4725
C -1.7872 -1.5013 -0.5634
C -0.8719 -1.3678 0.5767
C -1.0656 -0.0059 1.2577
C -0.6165 1.1408 0.3581
C 0.8346 0.9306 -0.0460
N 1.2743 2.0633 -0.9269
O 0.6892 2.2055 -1.9885
O 2.1867 2.7692 -0.5231
C 1.0262 -0.3869 -0.7808
C 0.5820 -1.5386 0.1147
H -1.1221 -2.1622 1.2807
H -0.4762 -0.0089 2.1772
H -2.1086 0.1273 1.5399
H -0.7260 2.0912 0.8796
H -1.2302 1.1792 -0.5430
H 1.4922 0.9939 0.8190
H 0.4341 -0.3675 -1.6967
H 2.0722 -0.5113 -1.0603
H 0.6997 -2.4856 -0.4095
H 1.2103 -1.5790 1.0072

CN[C@H]1S[C@H](NS(=O)(=O)c2cnn[nH]2)C[C@H]1C(C)(C)C, C11H21N5O2S2:

Vibrational wavenumbers, cm⁻¹: 18, 27, 39, 54, 67, 72, 124, 137, 162, 172, 181, 186, 208, 234, 251, 266, 279, 293, 307, 317, 329, 340, 356, 370, 388, 416, 427, 456, 485, 505, 517, 551, 620, 635, 649, 658, 674, 687, 736, 749, 794, 820, 868, 884, 908, 945, 954, 955, 960, 974, 985, 997, 1040, 1047, 1048, 1069, 1079, 1084, 1114, 1134, 1155, 1164, 1176, 1186, 1198, 1211, 1212, 1230, 1268, 1274, 1279, 1289, 1320, 1352, 1360, 1361, 1373, 1383, 1390, 1398, 1402, 1429, 1432, 1455, 1460, 1485, 1489, 1495, 1498, 1500, 1507, 1513, 1518, 1529, 1532, 1551, 2993, 3016, 3023, 3028, 3034, 3050, 3062, 3083, 3093, 3096, 3098, 3105, 3109, 3118, 3129, 3133, 3138, 3285, 3528, 3566, 3635
Zero-point energy: 9.255 eV
Entropy at 298.15 K (vibrations below 60 cm^-1 counted as 60): 622.2 J/(mol K)
Rotational constants (GHz): 0.516, 0.166, 0.143

41
CN[C@H]1S[C@H](NS(=O)(=O)c2cnn[nH]2)C[C@H]1C(C)(C)C
C 2.9387 -2.7136 0.0814
N 1.6019 -2.2617 0.4372
C 1.5212 -0.8488 0.6510
S 1.8801 0.1599 -0.8908
C 0.1472 0.6430 -1.1329
N 0.0075 2.0751 -0.8121
S -1.1271 2.9583 -1.5555
O -2.3611 2.2470 -1.4494
O -0.9622 4.2954 -1.1076
C -0.7595 2.9078 -3.2648
C 0.2216 3.4498 -4.0587
N 0.0109 3.0390 -5.3356
N -1.0499 2.2756 -5.3691
N -1.5137 2.1869 -4.1234
C -0.6779 -0.2141 -0.1839
C 0.1463 -0.3324 1.0949
C -0.5355 -1.0572 2.2787
C -1.6194 -0.1256 2.8291
C 0.4913 -1.3069 3.3830
C -1.1927 -2.3811 1.8870
H 3.3356 -2.2175 -0.8115
H 3.6124 -2.5148 0.9143
H 2.9226 -3.7866 -0.0926
H 0.9426 -2.5448 -0.2762
H 2.2961 -0.5736 1.3647
H -0.1159 0.4727 -2.1781
H 0.8763 2.5761 -0.6842
H 1.0356 4.0990 -3.7942
H -2.3565 1.6775 -3.9113
H -0.8397 -1.1941 -0.6379
H -1.6492 0.2504 -0.0281
H 0.3297 0.6920 1.4375
H -2.3800 0.0981 2.0809
H -1.1898 0.8183 3.1679
H -2.1172 -0.5945 3.6785
H 1.2423 -2.0284 3.0638
H 0.9926 -0.3788 3.6660
H -0.0042 -1.7010 4.2710
H -1.9628 -2.2359 1.1283
H -0.4604 -3.0960 1.5197
H -1.6779 -2.8143 2.7630